# Calculated tautomers (isolated molecules, 298.15 K, ±0.4 kcal/mol)

{"tautomer_a": "N=C(O)C1C=CCC=C1", "tautomer_b": "NC(=O)C1C=CCC=C1", "delta_h_a_to_b_kcal_per_mol": -11.5, "delta_g_a_to_b_kcal_per_mol": -11.8, "b_at_equilibrium": ">99"}
{"tautomer_a": "NC(O)=C1C=CCC=C1", "tautomer_b": "NC(=O)C1C=CCC=C1", "delta_h_a_to_b_kcal_per_mol": -14.5, "delta_g_a_to_b_kcal_per_mol": -14.6, "b_at_equilibrium": ">99"}
{"tautomer_a": "C=CCNC(=C)O", "tautomer_b": "C=CCNC(C)=O", "delta_h_a_to_b_kcal_per_mol": -24.2, "delta_g_a_to_b_kcal_per_mol": -25.1, "b_at_equilibrium": ">99"}
{"tautomer_a": "C=CCN=C(C)O", "tautomer_b": "C=CCNC(C)=O", "delta_h_a_to_b_kcal_per_mol": -13.0, "delta_g_a_to_b_kcal_per_mol": -13.6, "b_at_equilibrium": ">99"}